## Vibrations (calculated, gas phase, harmonic)

### C[C@H]1C[C@H]2[C@H](CO[C@]3(Nc4ccccn4)CCOC3)CO[C@@H]2C1, C18H26N2O3

Vibrational wavenumbers, cm⁻¹: 16, 32, 38, 51, 63, 74, 91, 104, 123, 135, 158, 173, 182, 220, 244, 264, 302, 309, 313, 337, 382, 398, 417, 437, 452, 479, 501, 509, 537, 568, 582, 610, 620, 646, 666, 696, 734, 756, 787, 796, 830, 844, 859, 879, 896, 902, 910, 920, 930, 932, 980, 981, 994, 998, 1002, 1002, 1006, 1008, 1014, 1044, 1065, 1073, 1082, 1104, 1109, 1120, 1130, 1147, 1154, 1164, 1171, 1174, 1176, 1181, 1206, 1210, 1216, 1221, 1243, 1254, 1260, 1270, 1281, 1294, 1296, 1306, 1317, 1324, 1326, 1332, 1349, 1350, 1364, 1376, 1378, 1389, 1411, 1412, 1416, 1422, 1441, 1462, 1484, 1491, 1497, 1502, 1506, 1508, 1518, 1522, 1525, 1535, 1546, 1624, 1646, 2931, 2993, 3020, 3023, 3025, 3028, 3041, 3043, 3045, 3051, 3055, 3059, 3079, 3081, 3095, 3099, 3106, 3106, 3106, 3110, 3152, 3171, 3185, 3216, 3236, 3613
Zero-point energy: 11.610 eV
Entropy at 298.15 K (vibrations below 60 cm^-1 counted as 60): 627.2 J/(mol K)
Rotational constants (GHz): 0.377, 0.205, 0.150

### C[C@H]1C[C@H]2[C@@H](CO[C@@]3(Nc4ccccn4)CCOC3)CO[C@H]2C1, C18H26N2O3

Vibrational wavenumbers, cm⁻¹: 11, 15, 25, 26, 49, 70, 72, 111, 129, 165, 194, 208, 229, 237, 249, 270, 293, 320, 342, 357, 372, 408, 413, 417, 432, 445, 489, 512, 529, 540, 616, 628, 635, 660, 685, 729, 744, 757, 788, 808, 838, 848, 863, 882, 883, 898, 902, 928, 949, 956, 965, 971, 980, 982, 996, 1003, 1005, 1011, 1040, 1046, 1050, 1068, 1070, 1077, 1110, 1114, 1125, 1127, 1139, 1154, 1155, 1164, 1170, 1192, 1204, 1205, 1236, 1251, 1252, 1266, 1272, 1279, 1284, 1290, 1297, 1303, 1312, 1314, 1333, 1337, 1351, 1352, 1363, 1368, 1375, 1377, 1394, 1397, 1399, 1416, 1427, 1464, 1477, 1484, 1486, 1500, 1503, 1505, 1507, 1517, 1524, 1525, 1546, 1624, 1647, 2997, 3001, 3003, 3010, 3011, 3020, 3028, 3041, 3047, 3058, 3066, 3068, 3080, 3097, 3102, 3109, 3110, 3119, 3126, 3135, 3139, 3173, 3189, 3216, 3221, 3645
Zero-point energy: 11.618 eV
Entropy at 298.15 K (vibrations below 60 cm^-1 counted as 60): 623.5 J/(mol K)
Rotational constants (GHz): 0.339, 0.163, 0.127

### O=C(CB(O)O)/N=C\S, C3H6BNO3S

Vibrational wavenumbers, cm⁻¹: 33, 72, 85, 154, 196, 290, 339, 392, 428, 473, 514, 546, 618, 653, 738, 774, 784, 824, 885, 909, 932, 1036, 1052, 1117, 1142, 1227, 1249, 1372, 1388, 1440, 1462, 1580, 1746, 2657, 3023, 3145, 3163, 3660, 3851
Zero-point energy: 2.849 eV
Entropy at 298.15 K (vibrations below 60 cm^-1 counted as 60): 404.8 J/(mol K)
Rotational constants (GHz): 3.871, 0.655, 0.580

### c1cc(CN[C@H]2CCCN2)c2c(c1)[C@H](NC1CC1)CCC2, C18H27N3

Vibrational wavenumbers, cm⁻¹: 17, 26, 29, 45, 49, 67, 95, 102, 120, 138, 165, 198, 232, 276, 296, 300, 327, 350, 406, 431, 440, 442, 488, 491, 505, 526, 549, 586, 603, 652, 667, 674, 747, 753, 775, 788, 790, 803, 826, 844, 851, 872, 874, 878, 900, 915, 919, 932, 952, 957, 984, 996, 1000, 1012, 1028, 1033, 1048, 1056, 1065, 1074, 1091, 1096, 1106, 1117, 1141, 1144, 1148, 1168, 1174, 1186, 1195, 1202, 1204, 1220, 1225, 1241, 1247, 1248, 1262, 1274, 1283, 1295, 1304, 1319, 1322, 1337, 1347, 1361, 1366, 1378, 1381, 1382, 1385, 1399, 1415, 1458, 1460, 1478, 1479, 1488, 1490, 1493, 1495, 1499, 1503, 1504, 1508, 1514, 1522, 1630, 1640, 2957, 2995, 2998, 3010, 3029, 3044, 3051, 3061, 3067, 3075, 3082, 3082, 3093, 3098, 3109, 3112, 3124, 3148, 3154, 3170, 3189, 3207, 3238, 3250, 3472, 3502, 3544
Zero-point energy: 11.713 eV
Entropy at 298.15 K (vibrations below 60 cm^-1 counted as 60): 603.3 J/(mol K)
Rotational constants (GHz): 0.594, 0.142, 0.138